## Bond lengths and angles of C1C[C@@H]2CN[C@H]3SCSC[C@@]23CN1 (calculated, isolated molecules, atoms numbered as in the SMILES, hydrogens last)

| bond | length (Å) |
| --- | --- |
| C1-C2 | 1.523 |
| C2-C3 | 1.529 |
| C3-C4 | 1.534 |
| C4-N5 | 1.472 |
| N5-C6 | 1.467 |
| C6-S7 | 1.803 |
| S7-C8 | 1.802 |
| C8-S9 | 1.796 |
| S9-C10 | 1.805 |
| C10-C11 | 1.532 |
| C11-C12 | 1.534 |
| C12-N13 | 1.453 |
| N13-C1 | 1.456 |
| C11-C3 | 1.545 |
| C11-C6 | 1.541 |

| angle | value (degrees) |
| --- | --- |
| C2-C1-N13 | 113.0 |
| C1-C2-C3 | 111.5 |
| C2-C3-C4 | 111.1 |
| C2-C3-C11 | 112.2 |
| C4-C3-C11 | 103.1 |
| C3-C4-N5 | 104.6 |
| C4-N5-C6 | 108.9 |
| N5-C6-S7 | 114.2 |
| N5-C6-C11 | 106.4 |
| S7-C6-C11 | 118.6 |
| C6-S7-C8 | 102.3 |
| S7-C8-S9 | 113.8 |
| C8-S9-C10 | 95.9 |
| S9-C10-C11 | 115.9 |